## Vibrations of C=C(/C=C/[N+](=O)[O-])C(C)(C)C, C8H13NO2, computed (isolated molecules, harmonic)

Vibrational wavenumbers, cm⁻¹: 42, 53, 92, 131, 159, 215, 259, 267, 277, 291, 325, 351, 373, 377, 456, 514, 558, 615, 699, 720, 750, 786, 873, 889, 938, 948, 957, 963, 988, 989, 1008, 1051, 1052, 1178, 1247, 1252, 1263, 1302, 1352, 1390, 1403, 1403, 1429, 1452, 1489, 1491, 1496, 1512, 1514, 1529, 1584, 1662, 1693, 3030, 3033, 3037, 3109, 3110, 3110, 3114, 3115, 3119, 3162, 3192, 3254, 3256
Zero-point energy: 126.2 kcal/mol
Entropy at 298.15 K (vibrations below 60 cm^-1 counted as 60): 450.2 J/(mol K)
Rotational constants (GHz): 2.302, 0.530, 0.487